Bonds broken and formed (calculated, isolated molecules, 298.15 K, bond dissociation enthalpies in kcal/mol, machine-learned potential, ±0.5 kcal/mol)

CC#CC=NN + C → CC#CC=NC + N
Broken: N-N in CC#CC=NN 67.4, C-H in C 104.7
Formed: N-C in CC#CC=NC 76.1, N-H in N 107.2
ΔH = 172.1 - 183.3 = -11.2 kcal/mol

CC(=O)CC=NN + C → CCC=NN + CC=O
Broken: C-C in CC(=O)CC=NN 67.4, C-H in C 104.7
Formed: C-C in CCC=NN 73.0, C-H in CC=O 89.1
ΔH = 172.1 - 162.1 = 10.0 kcal/mol

CC(C)(C)C=NN + S → NS + CC(C)(C)C=N
Broken: N-N in CC(C)(C)C=NN 61.0, S-H in S 90.9
Formed: N-S in NS 66.6, N-H in CC(C)(C)C=N 89.4
ΔH = 151.9 - 156.0 = -4.1 kcal/mol